# Computed electron affinities of radicals (isolated molecules, 298.15 K, ±0.5 kcal/mol)

{"radical": "[CH2]C(=O)c1cc(OC)no1", "anion": "[CH2-]C(=O)c1cc(OC)no1", "electron_affinity_kcal_per_mol": 55.2}
{"radical": "[CH2]C(=O)C1C(=O)NC1CCl", "anion": "[CH2-]C(=O)C1C(=O)NC1CCl", "electron_affinity_kcal_per_mol": 56.7}
{"radical": "CC(=O)[C]1C(=O)NC1CCl", "anion": "CC(=O)[C-]1C(=O)NC1CCl", "electron_affinity_kcal_per_mol": 71.1}
{"radical": "CC(=O)C1C(=O)[N]C1CCl", "anion": "CC(=O)C1C(=O)[N-]C1CCl", "electron_affinity_kcal_per_mol": 80.7}
{"radical": "[O]c1cc([SiH3])ccn1", "anion": "[O-]c1cc([SiH3])ccn1", "electron_affinity_kcal_per_mol": 67.1}
{"radical": "[NH]C1CSC(Cl)C1", "anion": "[NH-]C1CSC(Cl)C1", "electron_affinity_kcal_per_mol": 34.0}